## Reaction enthalpies from bond strengths, computed (gas phase, 298.15 K, bond dissociation enthalpies in kcal/mol, ±0.6 kcal/mol)

CC#CC1=CC1Oc1ccccc1 + ClCl (chlorine) -> CC#CC1=CC1Oc1ccccc1Cl + Cl (hydrogen chloride): ΔH -26.0 kcal/mol
  broken: C-H in CC#CC1=CC1Oc1ccccc1 113.1, Cl-Cl in ClCl (chlorine) 57.8
  formed: C-Cl in CC#CC1=CC1Oc1ccccc1Cl 93.9, H-Cl in Cl (hydrogen chloride) 103.0